Calculated heats of reaction (gas phase, 298.15 K, ±2 kJ/mol)

reaction,type,heat of reaction (kJ/mol),Gibbs energy of reaction (kJ/mol),log10 K
CC(C)(N)CCN + C → CCC(C)(C)N + CN,exchange of groups with methane,22,11,-2.0
CC(C)(N)CCN + C → CC(C)N + CCCN,exchange of groups with methane,25,11,-2.0
CC(C)(N)CCN + ClCl → CC(C)(N)CC(N)Cl + Cl,chlorination of a saturated carbon,-152,-150,26.3
CC(C)(N)CCN + ClCl → CC(C)(N)C(Cl)CN + Cl,chlorination of a saturated carbon,-131,-130,22.8
C#Cc1ccc(Br)o1 + C → C#C + Cc1ccc(Br)o1,exchange of groups with methane,20,19,-3.3
C#Cc1ccc(Br)o1 + Cl → C#Cc1ccc(Cl)o1 + Br,exchange of bromine for chlorine,3,3,-0.5
C#Cc1ccc(Br)o1 + ClCl → C#Cc1oc(Br)cc1Cl + Cl,chlorination of the aromatic ring,-107,-106,18.5
C#Cc1ccc(Br)o1 + O[N+](=O)[O-] → C#Cc1cc([N+](=O)[O-])c(Br)o1 + O,nitration of the aromatic ring with nitric acid,-100,-94,16.5